Conformers of O=S(=O)(O)OCCC(F)(F)F, computed (isolated molecules, atoms numbered as in the SMILES, hydrogens last, ±0.4 kJ/mol)

{"conformer": "1", "shape": "O1-S2-O4-H12 -172°; O1-S2-O5-C6 -28°; S2-O5-C6-C7 -75°; O5-C6-C7-C8 -65°; C6-C7-C8-F9 -174°", "energy_above_the_lowest_kj_per_mol": 0.00}
{"conformer": "2", "shape": "O1-S2-O4-H12 -162°; O1-S2-O5-C6 -39°; S2-O5-C6-C7 93°; O5-C6-C7-C8 175°; C6-C7-C8-F9 -179°", "energy_above_the_lowest_kj_per_mol": 0.33}
{"conformer": "3", "shape": "O1-S2-O4-H12 33°; O1-S2-O5-C6 174°; S2-O5-C6-C7 162°; O5-C6-C7-C8 -77°; C6-C7-C8-F9 61°", "energy_above_the_lowest_kj_per_mol": 0.38}
{"conformer": "4", "shape": "O1-S2-O4-H12 160°; O1-S2-O5-C6 38°; S2-O5-C6-C7 175°; O5-C6-C7-C8 178°; C6-C7-C8-F9 -60°", "energy_above_the_lowest_kj_per_mol": 1.13}
{"conformer": "5", "shape": "O1-S2-O4-H12 -29°; O1-S2-O5-C6 -173°; S2-O5-C6-C7 91°; O5-C6-C7-C8 71°; C6-C7-C8-F9 176°", "energy_above_the_lowest_kj_per_mol": 2.38}